Computed geometry (isolated molecules, Å, at the energy minimum)

41
C14H18N4O3S2
H 0.4863 -3.3472 -2.3509
C -2.4462 -1.0762 1.2813
N -2.7188 -1.7830 2.1542
H 2.3134 -5.6571 1.3877
H 2.1160 -2.6518 -2.3816
C -1.4877 4.3512 -0.0548
C 2.3624 -5.8725 0.3323
O 1.5138 -3.0820 0.5838
H -1.2491 2.0580 -1.0871
O 0.7557 -1.5080 -1.4220
C -2.0682 1.3289 0.7404
C -0.4237 3.3404 0.3828
H 0.7688 0.8713 -0.9699
C 0.8818 3.6574 -0.3468
S 2.6868 -7.0049 -1.7313
H -1.8346 1.3068 1.8025
H 1.4297 -0.7446 1.0418
H 1.1838 4.6857 -0.1455
N 2.1758 -5.4805 -1.9274
H -1.1749 5.3615 0.2097
C -0.5213 -1.5124 -0.9569
N 2.7444 -7.0580 -0.1057
H 0.0999 4.5205 2.0965
H -1.1452 3.3284 2.4404
N -0.8357 -0.3221 -0.3966
S 1.0468 0.4914 1.3947
C 1.2248 -2.7942 -1.7742
H -1.6435 4.3173 -1.1342
C -0.2197 3.4982 1.8903
C 2.0361 -4.9669 -0.7110
C 0.0787 0.7703 -0.1398
H 1.6886 3.0004 -0.0207
C -0.9103 1.9443 -0.0501
C -2.1476 -0.1157 0.2067
H 0.5415 2.8301 2.2856
H -2.4432 4.1618 0.4354
C 1.5816 -3.5700 -0.5213
H -2.9177 -0.2294 -0.5566
O -1.2798 -2.4470 -1.0563
H 0.7615 3.5490 -1.4266
H -3.0111 1.8508 0.6007
SMILES: CC(C)(C)[C@@H]1C[C@H](C#N)N(C(=O)OCC(=O)c2cnsn2)[C@@H]1S

41
C14H18N4O3S2
H -2.2584 -0.5331 -1.4149
H 0.0027 3.6774 2.0320
H -1.4696 -4.7390 -0.8279
C -2.6233 -1.4902 -1.0413
H -2.2712 -3.0156 -3.2704
H 0.6103 -2.7298 1.3983
H 0.4009 -3.1641 -0.8425
N -2.5514 -0.0385 2.4581
C 2.5844 4.6344 1.3492
H -1.1459 -2.7730 1.4245
O 0.0501 1.8615 1.1602
O 0.7849 1.7379 -0.9808
C -2.1925 -3.9259 -0.7399
H -2.5070 -3.8574 0.3006
H -3.5425 -1.7277 -1.5783
S 2.8184 6.9937 1.3402
H 0.1831 3.7333 0.2710
C 3.9729 4.9188 1.4261
C -1.5489 -0.3335 1.9639
C -0.2577 -2.3445 -0.5482
H -0.9452 -1.8644 -3.2045
C 0.3998 -1.0166 -0.9412
S 2.2108 -1.2730 -1.0196
H 4.7609 4.1847 1.4766
H -0.6319 -3.5808 -2.9400
N 4.2430 6.2113 1.4283
H -3.0713 -4.1931 -1.3271
C -0.2870 -2.2688 0.9930
C 0.4817 3.2073 1.1762
N 1.8204 5.7187 1.2948
C 1.9885 3.2763 1.3269
H 0.5088 -0.5542 2.0967
N -0.0015 -0.1010 0.1055
C -0.2749 -0.7710 1.3700
C -1.3423 -2.7736 -2.7542
H 2.5068 0.0116 -1.2573
H 0.0730 -0.6235 -1.8973
C 0.3295 1.2128 0.0096
H -2.8821 -1.3683 0.0102
C -1.6072 -2.6100 -1.2555
O 2.6807 2.2907 1.4294
SMILES: CC(C)(C)[C@@H]1C[C@H](C#N)N(C(=O)OCC(=O)c2cnsn2)[C@H]1S

34
C11H20O3
H -1.2200 -2.3925 1.7316
O -0.2121 -0.9381 -2.1459
C 2.0141 1.4720 0.9250
H 2.0393 0.7634 1.7527
O -2.9198 0.0804 2.1672
H 2.4042 2.4098 -1.5141
H -0.8062 -1.0976 -2.8823
H 3.4548 0.2232 -1.0355
C 0.1108 -1.0377 0.7377
C -2.2182 -0.3558 -0.8848
H 1.3791 2.3102 1.2172
C -1.2952 -1.4408 1.1980
H 3.0270 1.8501 0.7796
O -0.9883 -0.2653 3.2365
H 2.1455 -0.7682 -1.6958
C 0.0838 0.2527 -0.0847
H -1.4286 0.3505 3.8354
H 2.6715 -0.9816 -0.0220
H 0.7637 -0.9327 1.6016
H -0.8798 0.9950 -1.8592
H -3.2446 -1.7982 0.3424
H 1.2046 1.4875 -2.4176
H -0.4310 1.0223 0.5073
C -2.2299 -1.5956 0.0032
H -1.8913 -2.4583 -0.5723
H 0.6880 2.6662 -1.1997
H -2.8241 -0.5314 -1.7781
H -2.6771 0.4796 -0.3534
C 1.4997 0.8255 -0.3645
C -1.8464 -0.4646 2.2110
C -0.8116 0.0532 -1.3085
C 2.4965 -0.2471 -0.8082
C 1.4377 1.9095 -1.4404
H 0.5034 -1.8454 0.1206
SMILES: CC(C)(C)[C@@H]1C[C@@H](C(=O)O)CC[C@@H]1O

34
C11H20O3
H -0.7367 -0.5281 -1.8458
H 2.2982 1.9987 -1.0869
C -1.8824 -1.1635 1.7051
H -0.0898 1.6756 -1.0021
H 2.9706 -0.1223 -2.2900
H -0.6910 1.2205 2.4753
O -0.7447 -2.2870 -0.7646
C -1.5385 0.0533 0.8402
H -3.5794 0.4863 0.2983
H 0.5007 -0.6219 0.9192
H -0.5675 -2.8792 -1.4986
H 1.2141 -1.8937 -2.4868
H -1.4674 2.2103 1.2321
H 0.5489 1.8668 0.6202
C -0.1439 -1.0329 -1.0709
C 2.8999 0.5647 0.2950
C 0.5126 1.1914 -0.2280
H -2.4496 1.2804 2.3563
C -0.1429 -0.1386 0.1721
O 2.7820 1.2951 1.4260
H -1.9098 -2.0780 1.1224
H -1.1439 -1.2832 2.5003
O 3.7172 -0.3124 0.1872
H 1.4160 0.5388 -2.7892
H -2.8563 -1.0152 2.1754
C 1.9487 0.0615 -1.9634
H 3.4530 0.9557 2.0313
H -2.4105 1.0894 -0.8716
C 1.2648 -1.2502 -1.6036
C -2.6378 0.2568 -0.2029
C 1.9321 1.0151 -0.7773
C -1.5271 1.2675 1.7747
H -2.7865 -0.6410 -0.8010
H 1.8467 -1.7808 -0.8482
SMILES: CC(C)(C)[C@@H]1C[C@@H](C(=O)O)CC[C@H]1O

34
C11H20O3
H 1.3057 -0.6689 2.5939
H -1.2556 -2.0022 1.5612
H 1.6657 -1.1688 -2.1216
H -0.3870 3.4516 3.4234
C 0.0469 1.6868 2.9941
C -0.3209 1.6441 -2.0771
O 0.9825 1.6778 3.7513
H 1.1260 1.0326 0.6241
H -1.4658 0.5057 2.1231
H -0.7621 -1.7038 -2.6788
C -0.1718 -1.8574 1.5623
H -0.2395 1.8430 -3.1464
H 1.3556 -1.3981 0.1376
C -0.3736 0.5564 2.0932
C -0.3610 -0.2126 -0.3412
H -1.4504 -0.3329 -0.2800
H -1.9681 -0.4179 -2.5950
C 1.4404 -0.1036 -2.1485
C -0.0284 0.1625 -1.8180
H 1.6606 0.2600 -3.1532
H -0.6912 -0.3431 -3.8086
H -0.4188 1.8307 0.3724
H -0.1186 -1.0122 3.5522
C 0.2647 -1.5224 0.1434
H -1.3333 1.9093 -1.7662
H 0.3795 2.3032 -1.5656
C 0.0408 0.8870 0.6523
C -0.9142 -0.6347 -2.7808
O -0.0949 -2.5813 -0.7379
H 2.1097 0.4131 -1.4580
C 0.2194 -0.7664 2.5456
O -0.7457 2.7708 2.8402
H 0.2230 -3.4000 -0.3511
H 0.2804 -2.8082 1.8576
SMILES: CC(C)(C)[C@@H]1C[C@H](C(=O)O)CC[C@H]1O

49
C17H28O3S
H 3.2664 -0.8230 -2.0351
C 0.0884 -0.4154 -2.7656
H 3.2188 1.4038 0.3172
C -2.2392 1.5609 3.3122
C -0.1512 0.4549 4.2662
H -2.0309 -3.0694 -1.9849
C -1.7461 -0.7568 2.4235
H 0.4094 0.3482 5.1926
O -0.8885 -1.3941 1.4497
C -1.2188 -1.2305 -2.7466
H 1.2284 -1.5101 0.2963
C 1.9041 0.6797 -1.2344
C 2.4534 0.6367 0.1964
H 0.7491 2.4956 -0.8991
H -2.7215 -1.2365 2.3767
H 1.6638 0.8304 0.9269
H -0.9513 1.5273 -2.9490
C -1.4761 -1.7506 0.2915
H 0.8308 -0.9428 -3.3691
C -1.0733 1.6749 4.3044
H -0.3915 -3.2101 -2.6163
C 2.9985 0.2215 -2.1985
C -0.2613 0.8519 -3.4923
H 1.5469 -2.1640 -1.3032
C -1.8557 0.7291 2.0942
H -2.5830 0.8384 1.2902
H 1.2994 2.3164 -2.5713
C 0.6314 -0.2094 -1.3366
H -0.2576 -3.3730 -0.2127
O 0.0966 1.1196 -4.6149
H -3.0973 1.0957 3.7989
H 2.4386 2.7680 -1.3251
H 0.5739 0.5245 3.4559
C -1.0648 -2.5703 -2.0413
C -0.4761 -2.3944 -0.6495
H 2.9093 -0.3221 0.4364
H -1.5520 -1.3883 -3.7735
C 1.5675 2.1448 -1.5315
H -2.5562 2.5546 2.9983
H -0.1479 0.3081 -0.7576
O -2.6486 -1.5858 0.0615
H -1.4628 1.8049 5.3135
H -0.8901 1.0608 1.7036
H 2.6950 0.3414 -3.2385
H -0.4748 2.5589 4.0725
H -1.9957 -0.6498 -2.2428
C 0.8277 -1.5949 -0.7082
S -1.0828 -1.0799 4.0648
H 3.8977 0.8203 -2.0457
SMILES: CC(C)(C)[C@@H]1C[C@@H](C(=O)O[C@@H]2CCCCS2)CC[C@H]1C=O